**Calculated electron affinities of radicals (isolated molecules, 298.15 K, ±0.6 kcal/mol)**

radical: anion | electron affinity (kcal/mol)
O=C([CH]C(=O)OO)NCc1ccccc1: O=C([CH-]C(=O)OO)NCc1ccccc1 | 74.9
[O]OC(=O)CC(=O)NCc1ccccc1: O=C(CC(=O)O[O-])NCc1ccccc1 | 63.4
O=C(CC(=O)OO)[N]Cc1ccccc1: O=C(CC(=O)OO)[N-]Cc1ccccc1 | 89.1
COc1cnc(C([O])=O)cn1: COc1cnc(C(=O)[O-])cn1 | 84.8